Reaction energies, computed (isolated molecules, 298.15 K, ±1.7 kJ/mol)

reaction	ΔH (kJ/mol)	ΔG (kJ/mol)
OC(S)Br = O=C(S)Br + [H][H] (hydrogen)	32.0	-4.1
OC(S)Br + ClCl (chlorine) = OC(S)(Cl)Br + Cl (hydrogen chloride)	-99.1	-96.2
OC(S)Br + N (ammonia) = NC(O)S + Br (hydrogen bromide)	-6.0	-3.2
OC(S)Br + Cl (hydrogen chloride) = OC(S)Cl + Br (hydrogen bromide)	5.9	5.9